# Bond dissociation enthalpies of NC(=O)C1CC(Cc2ccccc2)OC1=O, calculated (gas phase, 298.15 K, ±0.6 kcal/mol)

bond,radicals formed,bond dissociation enthalpy (kcal/mol)
C-C,NC(=O)C1C[CH]OC1=O + benzyl radical ([CH2]c1ccccc1),80.0
C-C,N[C]=O + O=C1[CH]CC(Cc2ccccc2)O1,85.1
C-H,NC(=O)[C]1CC(Cc2ccccc2)OC1=O + hydrogen atom ([H]),89.6
C-H,NC(=O)C1CC([CH]c2ccccc2)OC1=O + hydrogen atom ([H]),91.5
C-H,NC(=O)C1C[C](Cc2ccccc2)OC1=O + hydrogen atom ([H]),97.8
C-H,NC(=O)C1[CH]C(Cc2ccccc2)OC1=O + hydrogen atom ([H]),99.8
C-N,amino radical ([NH2]) + O=[C]C1CC(Cc2ccccc2)OC1=O,104.6
C-C,[CH2]C1CC(C(N)=O)C(=O)O1 + phenyl radical ([c]1ccccc1),106.0
C-H,NC(=O)C1CC(Cc2[c]cccc2)OC1=O + hydrogen atom ([H]),112.4
C-H,NC(=O)C1CC(Cc2c[c]ccc2)OC1=O + hydrogen atom ([H]),112.8
C-H,NC(=O)C1CC(Cc2cc[c]cc2)OC1=O + hydrogen atom ([H]),113.1
N-H,[NH]C(=O)C1CC(Cc2ccccc2)OC1=O + hydrogen atom ([H]),114.7